Dissociation curves (computed, gas phase, molecules kept rigid in the shapes that they have in contact, zero with the same shapes far apart, from a machine-learned potential, ±0.1 kcal/mol):

**[Br-] and O, Br···H**

| distance (Å) | energy (kcal/mol) |
| --- | --- |
| 1.96 | -8.9 |
| 2.16 | -12.4 |
| 2.36 | -13.2 |
| 2.56 | -12.8 |
| 2.76 | -11.8 |
| 3.06 | -10.1 |
| 3.36 | -8.5 |
| 3.86 | -6.4 |
| 4.36 | -5.0 |
| 5.36 | -3.2 |
| 6.36 | -2.3 |
| 8.36 | -1.3 |

**C/C=C/OCF and Nc1ccccc1, C···C**

| distance (Å) | energy (kcal/mol) |
| --- | --- |
| 3.16 | -3.0 |
| 3.36 | -5.4 |
| 3.56 | -6.0 |
| 3.76 | -5.6 |
| 3.96 | -5.0 |
| 4.26 | -3.9 |
| 4.56 | -2.9 |
| 5.06 | -1.8 |
| 5.56 | -1.1 |
| 6.56 | -0.5 |
| 7.56 | -0.3 |
| 9.56 | -0.1 |

**O[C@@H]1CCCO1 and c1ccoc1, C···C**

| distance (Å) | energy (kcal/mol) |
| --- | --- |
| 2.95 | -1.7 |
| 3.15 | -4.1 |
| 3.35 | -4.6 |
| 3.55 | -4.3 |
| 3.75 | -3.7 |
| 4.05 | -2.8 |
| 4.35 | -2.1 |
| 4.85 | -1.2 |
| 5.35 | -0.7 |
| 6.35 | -0.3 |
| 7.35 | -0.1 |
| 9.35 | 0.0 |

**C=C(C)C(C)=O and FC(F)F, O···C**

| distance (Å) | energy (kcal/mol) |
| --- | --- |
| 2.58 | -1.7 |
| 2.78 | -4.1 |
| 2.98 | -4.7 |
| 3.18 | -4.4 |
| 3.38 | -3.9 |
| 3.68 | -3.0 |
| 3.98 | -2.3 |
| 4.48 | -1.5 |
| 4.98 | -1.0 |
| 5.98 | -0.5 |
| 6.98 | -0.3 |
| 8.98 | -0.1 |